**Calculated proton affinities of COc1ccc(CSSCCC(=O)O)cc1 (isolated molecules, 298.15 K, machine-learned potential, ±3 kJ/mol)**

ion formed,atom,proton affinity (kJ/mol)
COc1ccc(CSSCCC(O)=[OH+])cc1,O,866.3
C[OH+]c1ccc(CSSCCC(=O)O)cc1,O,853.4
COc1ccc(C[SH+]SCCC(=O)O)cc1,S,849.4
COc1ccc(CS[SH+]CCC(=O)O)cc1,S,847.4